Computed geometry and vibrations (isolated molecules, Å, at the energy minimum):

**CNc1cccc(C(=O)OC)c1, C9H11NO2**

Harmonic vibrations (cm^-1): 42, 98, 111, 126, 162, 184, 209, 233, 262, 334, 351, 411, 441, 471, 502, 559, 610, 679, 695, 767, 806, 818, 897, 903, 915, 989, 1010, 1032, 1090, 1108, 1139, 1154, 1181, 1186, 1190, 1224, 1289, 1309, 1330, 1367, 1456, 1473, 1482, 1496, 1500, 1508, 1511, 1530, 1552, 1639, 1661, 1775, 3005, 3065, 3088, 3140, 3146, 3170, 3178, 3196, 3223, 3231, 3624
Zero-point energy: 118.4 kcal/mol
Entropy at 298.15 K (vibrations below 60 cm^-1 counted as 60): 443.0 J/(mol K)
Rotational constants (GHz): 1.818, 0.558, 0.430

23
CNc1cccc(C(=O)OC)c1
C 2.531 -2.230 -1.068
N 2.579 -0.810 -1.338
C 1.623 0.030 -0.789
C 1.839 1.416 -0.784
C 0.879 2.282 -0.287
C -0.326 1.797 0.214
C -0.542 0.423 0.213
C -1.800 -0.176 0.732
O -2.025 -1.361 0.775
O -2.678 0.750 1.152
C -3.906 0.211 1.648
C 0.422 -0.458 -0.275
H 2.505 -2.461 0.001
H 3.409 -2.696 -1.507
H 1.651 -2.672 -1.533
H 3.504 -0.417 -1.341
H 2.766 1.808 -1.182
H 1.071 3.345 -0.291
H -1.081 2.466 0.596
H -4.408 -0.362 0.873
H -3.718 -0.436 2.501
H -4.502 1.068 1.940
H 0.205 -1.515 -0.248

**CNc1cccc(C(C)=O)c1, C9H11NO**

Harmonic vibrations (cm^-1): 48, 107, 142, 151, 172, 202, 261, 262, 352, 407, 425, 464, 486, 522, 592, 608, 643, 701, 714, 793, 886, 895, 905, 985, 990, 1009, 1046, 1088, 1098, 1117, 1155, 1180, 1192, 1268, 1306, 1323, 1369, 1392, 1456, 1475, 1479, 1488, 1499, 1508, 1531, 1552, 1637, 1655, 1742, 3006, 3048, 3087, 3120, 3141, 3164, 3170, 3194, 3215, 3218, 3625
Zero-point energy: 114.7 kcal/mol
Entropy at 298.15 K (vibrations below 60 cm^-1 counted as 60): 421.8 J/(mol K)
Rotational constants (GHz): 1.844, 0.782, 0.554

22
CNc1cccc(C(C)=O)c1
C -3.312 0.571 -0.058
N -2.322 1.015 -1.014
C -0.979 0.758 -0.790
C -0.011 1.429 -1.557
C 1.335 1.163 -1.385
C 1.758 0.219 -0.451
C 0.807 -0.450 0.314
C 1.194 -1.470 1.337
C 2.655 -1.804 1.504
O 0.350 -2.018 2.019
C -0.553 -0.178 0.150
H -3.383 -0.515 -0.064
H -4.279 0.970 -0.352
H -3.092 0.894 0.964
H -2.499 1.920 -1.413
H -0.331 2.156 -2.292
H 2.062 1.694 -1.983
H 2.811 0.019 -0.328
H 3.219 -0.919 1.796
H 3.074 -2.165 0.565
H 2.753 -2.569 2.267
H -1.254 -0.718 0.770

**CNc1cccc(Cl)c1, C7H8ClN**

Harmonic vibrations (cm^-1): 103, 161, 182, 212, 261, 317, 406, 425, 451, 475, 588, 599, 694, 694, 781, 857, 878, 894, 980, 1007, 1086, 1101, 1121, 1155, 1180, 1188, 1296, 1308, 1356, 1446, 1471, 1498, 1507, 1530, 1548, 1628, 1655, 3004, 3085, 3141, 3176, 3198, 3224, 3225, 3629
Zero-point energy: 85.4 kcal/mol
Entropy at 298.15 K (vibrations below 60 cm^-1 counted as 60): 376.7 J/(mol K)
Rotational constants (GHz): 2.229, 0.970, 0.680

17
CNc1cccc(Cl)c1
C 1.420 -1.239 -1.851
N 0.706 -0.002 -1.621
C 0.066 0.219 -0.414
C -0.871 1.258 -0.304
C -1.486 1.524 0.905
C -1.194 0.774 2.043
C -0.271 -0.250 1.921
Cl 0.114 -1.213 3.311
C 0.360 -0.545 0.719
H 2.310 -1.282 -1.225
H 1.743 -1.265 -2.888
H 0.812 -2.126 -1.647
H 0.196 0.343 -2.415
H -1.102 1.855 -1.176
H -2.204 2.329 0.970
H -1.667 0.975 2.991
H 1.070 -1.356 0.681

**CNc1cccc(N(C)C)c1, C9H14N2**

Harmonic vibrations (cm^-1): 52, 103, 128, 156, 180, 198, 229, 266, 294, 306, 400, 428, 459, 476, 504, 554, 614, 639, 696, 721, 766, 830, 843, 899, 972, 997, 1013, 1085, 1093, 1119, 1133, 1154, 1157, 1176, 1190, 1206, 1272, 1296, 1335, 1365, 1385, 1448, 1458, 1472, 1489, 1496, 1498, 1506, 1510, 1525, 1533, 1539, 1559, 1638, 1660, 2980, 2985, 2994, 3076, 3086, 3090, 3130, 3134, 3139, 3174, 3191, 3232, 3242, 3620
Zero-point energy: 137.4 kcal/mol
Entropy at 298.15 K (vibrations below 60 cm^-1 counted as 60): 432.1 J/(mol K)
Rotational constants (GHz): 1.785, 0.793, 0.558

25
CNc1cccc(N(C)C)c1
C 1.905 -0.134 2.829
N 2.150 -1.000 1.696
C 1.472 -0.784 0.501
C 1.949 -1.381 -0.673
C 1.246 -1.207 -1.850
C 0.078 -0.453 -1.902
C -0.402 0.163 -0.739
N -1.541 0.965 -0.767
C -2.220 1.212 0.488
C -2.408 0.843 -1.920
C 0.306 -0.022 0.461
H 1.972 0.929 2.575
H 0.916 -0.324 3.245
H 2.636 -0.358 3.601
H 3.119 -1.227 1.558
H 2.847 -1.983 -0.647
H 1.607 -1.675 -2.756
H -0.440 -0.353 -2.841
H -1.582 1.769 1.171
H -2.537 0.288 0.987
H -3.098 1.821 0.293
H -2.795 -0.175 -2.054
H -3.247 1.522 -1.797
H -1.881 1.131 -2.827
H -0.051 0.433 1.369